# Geometry and vibrations (calculated, isolated molecules, Å, at the energy minimum)

## NC(=O)[C@H]1CC[C@H]1Cl, C5H8ClNO

16
NC(=O)[C@H]1CC[C@H]1Cl
N 0.9604 0.8345 -2.1184
C 0.5694 0.9887 -0.8214
O 0.2335 2.0625 -0.3635
C 0.6203 -0.2813 0.0053
C 0.4025 -0.0032 1.5092
C -1.1100 -0.2597 1.3108
C -0.7360 -1.0308 0.0449
Cl -1.8202 -0.9466 -1.3627
H 0.7439 1.5988 -2.7346
H 0.9559 -0.0852 -2.5202
H 1.4758 -0.8867 -0.2889
H 0.6826 0.9923 1.8368
H 0.8764 -0.7617 2.1273
H -1.6601 -0.8022 2.0742
H -1.6193 0.6670 1.0593
H -0.5751 -2.0865 0.2420

Harmonic vibrations (cm^-1): 50, 121, 144, 280, 299, 362, 418, 435, 525, 561, 630, 741, 746, 804, 875, 933, 943, 1013, 1060, 1072, 1095, 1136, 1198, 1245, 1260, 1266, 1278, 1289, 1310, 1423, 1474, 1498, 1636, 1771, 3087, 3090, 3095, 3118, 3154, 3166, 3587, 3716
Zero-point energy: 81.3 kcal/mol
Entropy at 298.15 K (vibrations below 60 cm^-1 counted as 60): 371.2 J/(mol K)
Rotational constants (GHz): 2.103, 1.694, 1.148

## NC(=O)[C@H]1CC[C@H]1N, C5H10N2O

18
NC(=O)[C@H]1CC[C@H]1N
N -2.2232 -0.3311 -0.7640
C -1.2640 0.6376 -0.7104
O -1.5285 1.8169 -0.5685
C 0.1467 0.1139 -0.9056
C 1.2218 1.1568 -0.5531
C 1.3142 0.5355 0.8579
C 0.6788 -0.7472 0.2801
N -0.2564 -1.5639 1.0283
H -3.1562 -0.0425 -0.5259
H -1.9474 -1.2702 -0.5255
H 0.1964 -0.3614 -1.8847
H 0.9011 2.1912 -0.6185
H 2.1312 1.0034 -1.1300
H 0.6164 1.0302 1.5350
H 2.2878 0.4532 1.3362
H 1.4563 -1.4050 -0.1072
H 0.2379 -2.2286 1.6073
H -0.8129 -0.9888 1.6485

Harmonic vibrations (cm^-1): 41, 122, 206, 256, 291, 369, 411, 490, 528, 566, 588, 654, 718, 761, 811, 858, 927, 947, 988, 1023, 1053, 1099, 1145, 1150, 1182, 1227, 1258, 1267, 1273, 1293, 1298, 1400, 1436, 1480, 1501, 1637, 1663, 1759, 3054, 3073, 3081, 3090, 3122, 3159, 3501, 3554, 3590, 3691
Zero-point energy: 98.1 kcal/mol
Entropy at 298.15 K (vibrations below 60 cm^-1 counted as 60): 366.0 J/(mol K)
Rotational constants (GHz): 2.820, 2.039, 1.407